Computed conformers (isolated molecules, atoms numbered as in the SMILES, hydrogens last, machine-learned potential, ±0.1 kcal/mol)

C=Cc1c(C)cc([Si](C)(C)CCl)c(NC)c1Cl

{"conformer": "1", "shape": "C1-C2-C3-C4 45°; C6-C7-Si8-C9 113°; C7-Si8-C11-Cl12 56°; C7-C13-N14-C15 -97°", "delta_e_kcal_per_mol": 0.00}
{"conformer": "2", "shape": "C1-C2-C3-C4 -46°; C6-C7-Si8-C9 9°; C7-Si8-C11-Cl12 -172°; C7-C13-N14-C15 98°", "delta_e_kcal_per_mol": 0.52}
{"conformer": "3", "shape": "C1-C2-C3-C4 -46°; C6-C7-Si8-C9 110°; C7-Si8-C11-Cl12 173°; C7-C13-N14-C15 -98°", "delta_e_kcal_per_mol": 0.55}
{"conformer": "4", "shape": "C1-C2-C3-C4 -130°; C6-C7-Si8-C9 -113°; C7-Si8-C11-Cl12 -56°; C7-C13-N14-C15 98°", "delta_e_kcal_per_mol": 0.74}

C=Cc1c(C)cccc1C(=O)N[C@@H]1CCC[C@@](Cl)(C(F)F)C1

{"conformer": "1", "shape": "C1-C2-C3-C4 -40°; C8-C9-C10-O11 136°; C9-C10-N12-C13 177°; C10-N12-C13-C14 -75°; C16-C17-C19-F20 60°; N12 on C13 axial; Cl18 on C17 axial; C19 on C17 equatorial", "delta_e_kcal_per_mol": 0.00}
{"conformer": "2", "shape": "C1-C2-C3-C4 -48°; C8-C9-C10-O11 -131°; C9-C10-N12-C13 180°; C10-N12-C13-C14 -82°; C16-C17-C19-F20 -179°; N12 on C13 axial; Cl18 on C17 axial; C19 on C17 equatorial", "delta_e_kcal_per_mol": 0.37}
{"conformer": "3", "shape": "C1-C2-C3-C4 -137°; C8-C9-C10-O11 59°; C9-C10-N12-C13 -168°; C10-N12-C13-C14 -89°; C16-C17-C19-F20 176°; N12 on C13 equatorial; Cl18 on C17 equatorial; C19 on C17 axial", "delta_e_kcal_per_mol": 1.07}
{"conformer": "4", "shape": "C1-C2-C3-C4 -53°; C8-C9-C10-O11 -33°; C9-C10-N12-C13 -175°; C10-N12-C13-C14 -155°; C16-C17-C19-F20 -56°; N12 on C13 equatorial; Cl18 on C17 equatorial; C19 on C17 axial", "delta_e_kcal_per_mol": 1.83}
{"conformer": "5", "shape": "C1-C2-C3-C4 -46°; C8-C9-C10-O11 -124°; C9-C10-N12-C13 -179°; C10-N12-C13-C14 -150°; C16-C17-C19-F20 60°; N12 on C13 equatorial; Cl18 on C17 equatorial; C19 on C17 axial", "delta_e_kcal_per_mol": 2.34}

C=Cc1c(C)cccc1C(=O)N[C@@H]1CCC[C@](Cl)(C(F)F)C1

{"conformer": "1", "shape": "C1-C2-C3-C4 -50°; C8-C9-C10-O11 -42°; C9-C10-N12-C13 178°; C10-N12-C13-C14 -78°; C16-C17-C19-F20 -59°; N12 on C13 equatorial; Cl18 on C17 axial; C19 on C17 equatorial", "delta_e_kcal_per_mol": 0.00}
{"conformer": "2", "shape": "C1-C2-C3-C4 48°; C8-C9-C10-O11 45°; C9-C10-N12-C13 -175°; C10-N12-C13-C14 -136°; C16-C17-C19-F20 -176°; N12 on C13 equatorial; Cl18 on C17 axial; C19 on C17 equatorial", "delta_e_kcal_per_mol": 0.34}
{"conformer": "3", "shape": "C1-C2-C3-C4 50°; C8-C9-C10-O11 38°; C9-C10-N12-C13 179°; C10-N12-C13-C14 62°; C16-C17-C19-F20 53°; N12 on C13 equatorial; Cl18 on C17 axial; C19 on C17 equatorial", "delta_e_kcal_per_mol": 0.71}
{"conformer": "4", "shape": "C1-C2-C3-C4 -142°; C8-C9-C10-O11 70°; C9-C10-N12-C13 1°; C10-N12-C13-C14 -148°; C16-C17-C19-F20 -59°; N12 on C13 equatorial; Cl18 on C17 axial; C19 on C17 equatorial", "delta_e_kcal_per_mol": 0.78}
{"conformer": "5", "shape": "C1-C2-C3-C4 131°; C8-C9-C10-O11 118°; C9-C10-N12-C13 176°; C10-N12-C13-C14 -81°; C16-C17-C19-F20 -59°; N12 on C13 equatorial; Cl18 on C17 axial; C19 on C17 equatorial", "delta_e_kcal_per_mol": 0.95}

C=Cc1c(C[C@@H](S)c2nnon2)nc(SC)c2ccccc12

{"conformer": "1", "shape": "C1-C2-C3-C4 122°; C3-C4-C5-C6 -118°; C4-C5-C6-S7 61°; C5-C6-S7-H29 56°; C5-C6-C8-N9 -58°", "delta_e_kcal_per_mol": 0.00}
{"conformer": "2", "shape": "C1-C2-C3-C4 125°; C3-C4-C5-C6 158°; C4-C5-C6-S7 179°; C5-C6-S7-H29 -175°; C5-C6-C8-N9 160°", "delta_e_kcal_per_mol": 0.01}
{"conformer": "3", "shape": "C1-C2-C3-C4 126°; C3-C4-C5-C6 173°; C4-C5-C6-S7 173°; C5-C6-S7-H29 -177°; C5-C6-C8-N9 162°", "delta_e_kcal_per_mol": 0.03}
{"conformer": "4", "shape": "C1-C2-C3-C4 -55°; C3-C4-C5-C6 -133°; C4-C5-C6-S7 61°; C5-C6-S7-H29 61°; C5-C6-C8-N9 158°", "delta_e_kcal_per_mol": 0.12}
{"conformer": "5", "shape": "C1-C2-C3-C4 64°; C3-C4-C5-C6 80°; C4-C5-C6-S7 60°; C5-C6-S7-H29 -179°; C5-C6-C8-N9 -46°", "delta_e_kcal_per_mol": 1.73}

C=Cc1c(CC)cnc2c1S[C@@H](F)C2

{"conformer": "1", "shape": "C1-C2-C3-C4 -56°; C3-C4-C5-C6 -74°", "delta_e_kcal_per_mol": 0.00}
{"conformer": "2", "shape": "C1-C2-C3-C4 -39°; C3-C4-C5-C6 -158°", "delta_e_kcal_per_mol": 0.51}
{"conformer": "3", "shape": "C1-C2-C3-C4 57°; C3-C4-C5-C6 74°", "delta_e_kcal_per_mol": 0.53}
{"conformer": "4", "shape": "C1-C2-C3-C4 -83°; C3-C4-C5-C6 94°", "delta_e_kcal_per_mol": 0.70}
{"conformer": "5", "shape": "C1-C2-C3-C4 150°; C3-C4-C5-C6 -74°", "delta_e_kcal_per_mol": 1.32}

C=Cc1c(CC)nnc(C(C)=O)c1O

{"conformer": "1", "shape": "C1-C2-C3-C4 -173°; C3-C4-C5-C6 177°; N8-C9-C10-C11 -1°; C9-C13-O14-H26 0°; hydrogen bond O14-H···O12 1.68 Å", "delta_e_kcal_per_mol": 0.00}
{"conformer": "2", "shape": "C1-C2-C3-C4 -39°; C3-C4-C5-C6 103°; N8-C9-C10-C11 1°; C9-C13-O14-H26 -1°; hydrogen bond O14-H···O12 1.70 Å", "delta_e_kcal_per_mol": 0.04}
{"conformer": "3", "shape": "C1-C2-C3-C4 34°; C3-C4-C5-C6 156°; N8-C9-C10-C11 0°; C9-C13-O14-H26 1°; hydrogen bond O14-H···O12 1.70 Å", "delta_e_kcal_per_mol": 0.76}